# Vibrations of CC(=O)COC(=O)NCS(C)(=O)=O, C6H11NO5S (calculated, isolated molecules, harmonic)

Vibrational wavenumbers, cm⁻¹: 39, 50, 59, 75, 86, 102, 129, 193, 214, 224, 275, 290, 301, 341, 353, 416, 457, 458, 508, 541, 556, 648, 697, 700, 784, 790, 834, 864, 911, 974, 975, 986, 1033, 1097, 1108, 1173, 1195, 1222, 1247, 1288, 1307, 1332, 1364, 1378, 1392, 1410, 1447, 1457, 1461, 1469, 1475, 1487, 1560, 1790, 1801, 3046, 3060, 3068, 3082, 3117, 3127, 3163, 3166, 3167, 3178, 3628
Zero-point energy: 116.0 kcal/mol
Entropy at 298.15 K (vibrations below 60 cm^-1 counted as 60): 507.0 J/(mol K)
Rotational constants (GHz): 1.487, 0.384, 0.350